Electron affinities of radicals (calculated, gas phase, 298.15 K, ±1.8 kJ/mol)

radical: anion | electron affinity (kJ/mol)
CC(=O)CC=N[NH]: CC(=O)CC=N[NH-] | 178.9
CC(=O)[CH]C=NN: CC(=O)[CH-]C=NN | 202.2
[CH2]C(=O)CC=NN: [CH2-]C(=O)CC=NN | 229.5